Heats of reaction (calculated, isolated molecules, 298.15 K, ±0.6 to 1.2 kcal/mol):

reaction: type | heat of reaction (kcal/mol)
- CC(C)N(C(=O)c1ncc[nH]1)c1ccncn1 + ClCl → CC(C)N(C(=O)c1nc(Cl)c[nH]1)c1ccncn1 + Cl: chlorination of the aromatic ring | -27.4
- CC(C)N(C(=O)c1ncc[nH]1)c1ccncn1 + C → CC + CCN(C(=O)c1ncc[nH]1)c1ccncn1: exchange of groups with methane | 2.1
- CC(C)N(C)c1ccccc1 + ClCl → CC(C)N(CCl)c1ccccc1 + Cl: chlorination of a saturated carbon | -33.3
- CC(C)N(C)c1ccccc1 + O[N+](=O)[O-] → CC(C)N(C)c1cccc([N+](=O)[O-])c1 + O: nitration of the aromatic ring with nitric acid | -31.9
- CC(C)N(C)c1ccn(C#Cc2cccc(OC(F)(F)F)c2)n1 + C → CC + CCN(C)c1ccn(C#Cc2cccc(OC(F)(F)F)c2)n1: exchange of groups with methane | 4.6
- CC(C)N(C)c1ccn(C#Cc2cccc(OC(F)(F)F)c2)n1 + ClCl → CC(C)N(C)c1ccn(C#Cc2cc(OC(F)(F)F)ccc2Cl)n1 + Cl: chlorination of the aromatic ring | -28.4
- CC(C)N(O)c1cc(Br)c[nH]1 + O[N+](=O)[O-] → CC(C)N(O)c1[nH]cc(Br)c1[N+](=O)[O-] + O: nitration of the aromatic ring with nitric acid | -27.5
- CC(C)N(O)c1cc(Br)c[nH]1 + ClCl → CC(C)N(O)c1[nH]cc(Br)c1Cl + Cl: chlorination of the aromatic ring | -26.5
- CC(C)N1CC2CCCSC2CC1B(O)O + C → CC + CCN1CC2CCCSC2CC1B(O)O: exchange of groups with methane | 4.9
- CC(C)N1CC2CCCSC2CC1B(O)O + ClCl → CC(C)(Cl)N1CC2CCCSC2CC1B(O)O + Cl: chlorination of a saturated carbon | -33.8
- CC(C)N1CCNC1 + C → CC + CCN1CCNC1: exchange of groups with methane | 4.9
- CC(C)N1CCNC1 + ClCl → CC(C)(Cl)N1CCNC1 + Cl: chlorination of a saturated carbon | -38.0